A relaxed molecule: calculated positions (Å); atoms in no particular order

20
C6H12N2
C 1.558 -0.867 1.622
H -1.079 -1.006 0.585
H 0.302 0.201 3.002
H -1.446 -0.876 -1.538
H 2.390 -1.358 2.099
C -0.407 -0.666 -1.820
H -0.365 -0.562 -2.903
C -0.761 1.682 -1.456
H 0.217 -1.508 -1.527
H -0.222 -1.464 2.757
N 0.405 0.451 0.159
N 0.122 0.556 -1.228
C 1.598 -0.233 0.446
H -0.315 2.574 -1.026
H 2.413 -0.137 -0.253
H -1.378 0.592 1.309
C -0.610 -0.135 1.058
H -0.879 1.820 -2.529
H -1.759 1.536 -1.019
C 0.218 -0.601 2.263

SMILES: CN(C)N1C=CCC1